Computed vibrations (isolated molecules, harmonic)

CCc1cccnc1-c1ccc(F)cc1, C13H12FN:

Vibrational wavenumbers, cm⁻¹: 49, 66, 87, 113, 144, 204, 212, 262, 274, 349, 364, 408, 425, 448, 501, 534, 565, 577, 598, 645, 686, 733, 789, 799, 809, 821, 830, 847, 859, 962, 964, 978, 987, 998, 1033, 1049, 1066, 1084, 1093, 1113, 1141, 1177, 1205, 1246, 1265, 1283, 1304, 1316, 1324, 1331, 1364, 1417, 1434, 1474, 1486, 1501, 1504, 1516, 1555, 1612, 1632, 1642, 1659, 3039, 3045, 3103, 3120, 3123, 3168, 3173, 3200, 3205, 3208, 3218, 3219
Zero-point energy: 571 kJ/mol
Entropy at 298.15 K (vibrations below 60 cm^-1 counted as 60): 464.7 J/(mol K)
Rotational constants (GHz): 1.188, 0.369, 0.295

O=C(O)c1sccc1S(=O)(=O)CB(O)O, C6H7BO6S2:

Vibrational wavenumbers, cm⁻¹: 37, 43, 56, 66, 122, 145, 161, 186, 202, 245, 299, 323, 328, 354, 418, 451, 474, 480, 496, 528, 583, 604, 621, 652, 670, 729, 731, 743, 773, 790, 824, 853, 868, 925, 929, 1036, 1096, 1107, 1112, 1123, 1165, 1192, 1196, 1215, 1359, 1364, 1373, 1397, 1423, 1454, 1473, 1552, 1798, 3071, 3148, 3241, 3257, 3731, 3775, 3850
Zero-point energy: 384 kJ/mol
Entropy at 298.15 K (vibrations below 60 cm^-1 counted as 60): 508.3 J/(mol K)
Rotational constants (GHz): 0.885, 0.332, 0.274

O/N=C(/Cc1ccncc1)B(O)O, C7H9BN2O3:

Vibrational wavenumbers, cm⁻¹: 21, 43, 53, 74, 180, 233, 272, 282, 334, 354, 380, 385, 420, 440, 491, 570, 597, 644, 669, 680, 692, 731, 767, 818, 860, 888, 910, 978, 982, 1004, 1009, 1032, 1078, 1093, 1105, 1160, 1219, 1232, 1244, 1272, 1325, 1369, 1372, 1392, 1446, 1463, 1482, 1531, 1612, 1646, 1670, 3063, 3120, 3170, 3172, 3190, 3199, 3795, 3851, 3856
Zero-point energy: 442 kJ/mol
Entropy at 298.15 K (vibrations below 60 cm^-1 counted as 60): 455.5 J/(mol K)
Rotational constants (GHz): 1.399, 0.501, 0.433

O=C[C@@H]1CCC[C@@H](CO)O1, C7H12O3:

Vibrational wavenumbers, cm⁻¹: 74, 86, 123, 189, 210, 230, 314, 369, 372, 412, 462, 482, 523, 616, 650, 784, 840, 859, 896, 923, 965, 1010, 1032, 1075, 1084, 1105, 1126, 1139, 1161, 1199, 1234, 1253, 1288, 1309, 1341, 1355, 1370, 1382, 1392, 1401, 1406, 1411, 1448, 1476, 1486, 1504, 1507, 1783, 2930, 2975, 3016, 3034, 3039, 3042, 3057, 3086, 3097, 3109, 3114, 3821
Zero-point energy: 496 kJ/mol
Entropy at 298.15 K (vibrations below 60 cm^-1 counted as 60): 404.4 J/(mol K)
Rotational constants (GHz): 2.034, 1.001, 0.791

COc1ccc(/C(O)=C\C(=O)COC(C)=O)cc1, C13H14O5:

Vibrational wavenumbers, cm⁻¹: 28, 36, 50, 65, 74, 91, 105, 112, 140, 154, 182, 239, 266, 269, 299, 304, 330, 392, 408, 428, 455, 478, 496, 518, 549, 597, 606, 620, 627, 664, 696, 751, 759, 810, 825, 833, 855, 865, 867, 970, 985, 1009, 1029, 1036, 1070, 1077, 1110, 1125, 1137, 1182, 1198, 1214, 1218, 1242, 1252, 1283, 1295, 1311, 1338, 1344, 1399, 1413, 1445, 1448, 1469, 1481, 1482, 1488, 1507, 1517, 1553, 1620, 1660, 1674, 1732, 1799, 3027, 3067, 3088, 3098, 3145, 3149, 3157, 3163, 3181, 3198, 3204, 3213, 3229, 3808
Zero-point energy: 662 kJ/mol
Entropy at 298.15 K (vibrations below 60 cm^-1 counted as 60): 569.8 J/(mol K)
Rotational constants (GHz): 0.515, 0.306, 0.208

O=C(/C=C/c1ccncc1)CC(F)F, C10H9F2NO:

Vibrational wavenumbers, cm⁻¹: 19, 27, 67, 74, 96, 125, 162, 198, 263, 340, 365, 381, 420, 485, 524, 560, 584, 601, 669, 677, 745, 809, 864, 867, 876, 882, 924, 980, 1005, 1007, 1008, 1070, 1091, 1100, 1109, 1158, 1207, 1229, 1244, 1250, 1266, 1295, 1332, 1357, 1372, 1403, 1441, 1445, 1465, 1531, 1601, 1642, 1684, 1730, 3062, 3118, 3145, 3166, 3176, 3179, 3187, 3193, 3208
Zero-point energy: 455 kJ/mol
Entropy at 298.15 K (vibrations below 60 cm^-1 counted as 60): 477.8 J/(mol K)
Rotational constants (GHz): 1.951, 0.234, 0.216